A distorted molecule, computed positions (Å) and forces (meV/Å, ±9). Atoms in the order of the SMILES, hydrogens last

# C=C[C@@H](OC)OC(=O)COC(C)=O

Energy above the relaxed shape: 249 meV

atom  x (Å)   y (Å)   z (Å)   Fx (meV/Å)  Fy (meV/Å)  Fz (meV/Å)
C1    -0.964  -1.416  -3.296  18          31          6
C2    -0.192  -0.352  -3.095  -28         -38         11
C3    0.707   -0.239  -1.914  15          -21         2
O4    1.924   0.261   -2.312  3           19          -14
C5    2.907   0.209   -1.287  20          -20         20
O6    0.138   0.723   -0.976  -2          1           15
C7    -0.584  0.218   0.032   5           2           -28
O8    -0.820  -0.945  0.215   -6          -3          7
C9    -1.092  1.350   0.902   50          -16         11
O10   -1.606  0.857   2.123   -85         -190        370
C11   -0.659  0.349   2.948   365         -362        751
C12   -1.218  -0.288  4.216   -4589       1805        -3645
O13   0.516   0.402   2.698   93          90          -209
H14   -1.623  -1.479  -4.148  -1          -1          -5
H15   -0.959  -2.246  -2.602  2           -3          2
H16   -0.189  0.495   -3.769  -2          7           -10
H17   0.801   -1.186  -1.379  -6          12          -6
H18   3.827   0.588   -1.719  -10         -2          -1
H19   3.056   -0.820  -0.952  -8          16          -5
H20   2.619   0.826   -0.437  0           -1          -5
H21   -1.920  1.840   0.397   -12         0           5
H22   -0.288  2.064   1.066   -2          -3          5
H23   -1.890  -1.109  3.855   727         431         510
H24   -0.501  -0.592  4.839   2675        -1087       2251
H25   -1.931  0.458   4.652   778         -667        -40